Calculated bonds broken and formed (isolated molecules, 298.15 K, bond dissociation enthalpies in kcal/mol, ±0.5 kcal/mol)

OCCC(CO)C1CC1 + hydrogen chloride (Cl) -> OCCC(CCl)C1CC1 + water (O)
Broken: C-O in OCCC(CO)C1CC1 95.4, Cl-H in hydrogen chloride (Cl) 103.0
Formed: C-Cl in OCCC(CCl)C1CC1 86.0, O-H in water (O) 118.6
ΔH = 198.4 - 204.6 = -6.2 kcal/mol

C#Cc1cccc(C)c1 + hydrogen sulfide (S) -> methanethiol (CS) + ethynylbenzene (C#Cc1ccccc1)
Broken: C-C in C#Cc1cccc(C)c1 103.5, S-H in hydrogen sulfide (S) 90.9
Formed: C-S in methanethiol (CS) 74.4, C-H in ethynylbenzene (C#Cc1ccccc1) 112.9
ΔH = 194.4 - 187.3 = 7.1 kcal/mol

NC(S)C(=O)NCO + hydrogen peroxide (OO) -> NC(O)S + O=C(O)NCO
Broken: C-C in NC(S)C(=O)NCO 80.2, O-O in hydrogen peroxide (OO) 50.1
Formed: C-O in NC(O)S 90.3, C-O in O=C(O)NCO 110.6
ΔH = 130.3 - 200.9 = -70.6 kcal/mol